## Bond strengths of O=CCC(=O)c1ccco1, calculated (gas phase, 298.15 K, ±2 kJ/mol)

bond  radicals formed             bond dissociation enthalpy (kJ/mol)
C-C   [CH]=O + [CH2]C(=O)c1ccco1  315.7
C-C   [CH2]C=O + O=[C]c1ccco1     322.2
C-H   O=[C]CC(=O)c1ccco1 + [H]    372.5
C-H   O=C[CH]C(=O)c1ccco1 + [H]   373.1
C-C   O=[C]CC=O + [c]1ccco1       448.4
C-H   O=CCC(=O)c1cc[c]o1 + [H]    501.5
C-H   O=CCC(=O)c1c[c]co1 + [H]    503.6
C-H   O=CCC(=O)c1[c]cco1 + [H]    504.5